Computed acidities (gas phase, 298.15 K, ±2 kJ/mol):

N#CC=NN:

{"ion_formed": "N#CC=N[NH-]", "atom": "N", "deprotonation_enthalpy_kj_per_mol": 1457}

C=CCCCCC[N+](=O)[O-]:

{"ion_formed": "C=CCCCC[CH-][N+](=O)[O-]", "atom": "C", "deprotonation_enthalpy_kj_per_mol": 1483}

C=CN(C)COC(C)=O:

{"ion_formed": "C=CN(C)COC([CH2-])=O", "atom": "C", "deprotonation_enthalpy_kj_per_mol": 1533}

O=C(C[SiH3])OC(=O)CCc1ccccc1:

{"ion_formed": "O=C([CH-][SiH3])OC(=O)CCc1ccccc1", "atom": "C", "deprotonation_enthalpy_kj_per_mol": 1424}
{"ion_formed": "O=C([CH-]Cc1ccccc1)OC(=O)C[SiH3]", "atom": "C", "deprotonation_enthalpy_kj_per_mol": 1458}

CCC(=O)c1cccc(C(N)=O)c1:

{"ion_formed": "CCC(=O)c1cccc(C([NH-])=O)c1", "atom": "N", "deprotonation_enthalpy_kj_per_mol": 1457}
{"ion_formed": "C[CH-]C(=O)c1cccc(C(N)=O)c1", "atom": "C", "deprotonation_enthalpy_kj_per_mol": 1486}

Oc1cccc(NCS)c1:

{"ion_formed": "Oc1cccc(NC[S-])c1", "atom": "S", "deprotonation_enthalpy_kj_per_mol": 1436}
{"ion_formed": "[O-]c1cccc(NCS)c1", "atom": "O", "deprotonation_enthalpy_kj_per_mol": 1445}
{"ion_formed": "Oc1cccc([N-]CS)c1", "atom": "N", "deprotonation_enthalpy_kj_per_mol": 1484}